A distorted molecule, computed positions (bohr), relaxed positions (bohr), forces (hartree/bohr, ±0.00018) and work on the way back, half of force times distance (hartree). Atoms in the order of the SMILES, hydrogens last

CP(C)C(=O)CC(=O)Br

17
positions, relaxed positions, forces, work
C -2.905 1.522 -1.004 -2.763 1.423 -0.854 0.0347 -0.0642 0.0513 0.0095
P 0.375 1.999 -1.829 0.531 2.066 -1.755 0.0370 0.0256 0.0338 0.0050
C 0.960 0.234 -4.543 0.848 0.238 -4.667 -0.0918 -0.0176 -0.0428 0.0078
C 2.341 -0.173 0.275 2.236 -0.091 0.394 -0.1730 0.1159 0.1005 0.0198
O 3.984 -1.317 -0.325 3.963 -1.412 -0.324 0.1596 -0.1100 -0.0715 0.0035
C 1.651 -0.027 3.260 1.572 0.001 3.199 -0.0931 0.0110 -0.0734 0.0061
C -0.342 -2.060 3.919 -0.342 -1.999 3.845 0.0026 -0.0068 -0.0558 0.0019
O -1.278 -3.542 2.429 -1.244 -3.520 2.479 0.0156 0.0265 0.0328 0.0014
Br -1.176 -1.883 7.357 -1.311 -1.863 7.417 -0.0090 -0.0048 0.0199 0.0012
H -3.963 2.629 -2.180 -3.978 2.502 -2.117 -0.0334 0.0243 -0.0288 -0.0022
H -3.210 -0.594 -1.132 -3.246 -0.572 -0.984 -0.0106 0.0265 -0.0008 0.0004
H -3.121 2.086 1.028 -3.127 2.094 1.059 -0.0022 -0.0025 -0.0199 -0.0003
H 0.028 -1.680 -4.411 0.098 -1.667 -4.450 0.0126 0.0159 -0.0023 0.0006
H 2.801 0.042 -5.090 2.842 0.120 -5.152 0.0487 -0.0011 -0.0097 0.0013
H -0.151 1.280 -6.083 -0.145 1.208 -6.183 0.0191 -0.0165 0.0140 0.0000
H 3.106 -0.353 4.363 3.266 -0.368 4.314 0.0790 -0.0130 0.0519 0.0051
H 0.811 1.842 3.680 0.811 1.828 3.773 0.0043 -0.0092 0.0009 0.0001

Sum of the work: 0.0610 hartree. Energy above the relaxed shape: 0.0577 hartree